Bond lengths and angles (computed, gas phase, atoms numbered as in the SMILES, hydrogens last):

c1ccc(OC[C@@H]2CSCN2)cc1:

{"bond": "C1:C2", "length_angstrom": 1.386}
{"bond": "C2:C3", "length_angstrom": 1.395}
{"bond": "C3:C4", "length_angstrom": 1.391}
{"bond": "C4-O5", "length_angstrom": 1.363}
{"bond": "O5-C6", "length_angstrom": 1.417}
{"bond": "C6-C7", "length_angstrom": 1.511}
{"bond": "C7-C8", "length_angstrom": 1.541}
{"bond": "C8-S9", "length_angstrom": 1.816}
{"bond": "S9-C10", "length_angstrom": 1.855}
{"bond": "C10-N11", "length_angstrom": 1.438}
{"bond": "C4:C12", "length_angstrom": 1.395}
{"bond": "C12:C13", "length_angstrom": 1.384}
{"bond": "C13:C1", "length_angstrom": 1.394}
{"bond": "N11-C7", "length_angstrom": 1.455}
{"bond": "C1-H14", "length_angstrom": 1.080}
{"bond": "C2-H15", "length_angstrom": 1.081}
{"bond": "C3-H16", "length_angstrom": 1.079}
{"bond": "C6-H17", "length_angstrom": 1.092}
{"bond": "C6-H18", "length_angstrom": 1.093}
{"bond": "C7-H19", "length_angstrom": 1.093}
{"bond": "C8-H20", "length_angstrom": 1.087}
{"bond": "C8-H21", "length_angstrom": 1.088}
{"bond": "C10-H22", "length_angstrom": 1.086}
{"bond": "C10-H23", "length_angstrom": 1.088}
{"bond": "N11-H24", "length_angstrom": 1.014}
{"bond": "C12-H25", "length_angstrom": 1.080}
{"bond": "C13-H26", "length_angstrom": 1.081}

{"angle": "C2-C1-C13", "value_degrees": 119.3}
{"angle": "C1-C2-C3", "value_degrees": 121.0}
{"angle": "C2-C3-C4", "value_degrees": 119.2}
{"angle": "C3-C4-O5", "value_degrees": 124.2}
{"angle": "C3-C4-C12", "value_degrees": 120.2}
{"angle": "O5-C4-C12", "value_degrees": 115.6}
{"angle": "C4-O5-C6", "value_degrees": 117.5}
{"angle": "O5-C6-C7", "value_degrees": 107.4}
{"angle": "C6-C7-C8", "value_degrees": 113.2}
{"angle": "C6-C7-N11", "value_degrees": 110.7}
{"angle": "C8-C7-N11", "value_degrees": 109.0}
{"angle": "C7-C8-S9", "value_degrees": 105.7}
{"angle": "C8-S9-C10", "value_degrees": 91.6}
{"angle": "S9-C10-N11", "value_degrees": 107.9}

CSc1ccc(F)nn1:

{"bond": "C1-S2", "length_angstrom": 1.797}
{"bond": "S2-C3", "length_angstrom": 1.751}
{"bond": "C3:C4", "length_angstrom": 1.412}
{"bond": "C4:C5", "length_angstrom": 1.365}
{"bond": "C5:C6", "length_angstrom": 1.400}
{"bond": "C6-F7", "length_angstrom": 1.330}
{"bond": "C6:N8", "length_angstrom": 1.299}
{"bond": "N8:N9", "length_angstrom": 1.348}
{"bond": "N9:C3", "length_angstrom": 1.322}
{"bond": "C1-H10", "length_angstrom": 1.085}
{"bond": "C1-H11", "length_angstrom": 1.085}
{"bond": "C1-H12", "length_angstrom": 1.087}
{"bond": "C4-H13", "length_angstrom": 1.081}
{"bond": "C5-H14", "length_angstrom": 1.079}

{"angle": "C1-S2-C3", "value_degrees": 100.8}
{"angle": "S2-C3-C4", "value_degrees": 117.8}
{"angle": "S2-C3-N9", "value_degrees": 119.0}
{"angle": "C4-C3-N9", "value_degrees": 123.2}
{"angle": "C3-C4-C5", "value_degrees": 117.3}
{"angle": "C4-C5-C6", "value_degrees": 115.6}
{"angle": "C5-C6-F7", "value_degrees": 118.1}
{"angle": "C5-C6-N8", "value_degrees": 125.9}
{"angle": "F7-C6-N8", "value_degrees": 116.0}
{"angle": "C6-N8-N9", "value_degrees": 118.6}
{"angle": "N8-N9-C3", "value_degrees": 119.4}

CSCOc1cccc(S(C)(=O)=O)c1:

{"bond": "C1-S2", "length_angstrom": 1.802}
{"bond": "S2-C3", "length_angstrom": 1.798}
{"bond": "C3-O4", "length_angstrom": 1.414}
{"bond": "O4-C5", "length_angstrom": 1.362}
{"bond": "C5:C6", "length_angstrom": 1.397}
{"bond": "C6:C7", "length_angstrom": 1.385}
{"bond": "C7:C8", "length_angstrom": 1.393}
{"bond": "C8:C9", "length_angstrom": 1.386}
{"bond": "C9-S10", "length_angstrom": 1.765}
{"bond": "S10-C11", "length_angstrom": 1.767}
{"bond": "S10=O12", "length_angstrom": 1.434}
{"bond": "S10=O13", "length_angstrom": 1.433}
{"bond": "C9:C14", "length_angstrom": 1.394}
{"bond": "C14:C5", "length_angstrom": 1.389}
{"bond": "C1-H15", "length_angstrom": 1.086}
{"bond": "C1-H16", "length_angstrom": 1.088}
{"bond": "C1-H17", "length_angstrom": 1.087}
{"bond": "C3-H18", "length_angstrom": 1.087}
{"bond": "C3-H19", "length_angstrom": 1.090}
{"bond": "C6-H20", "length_angstrom": 1.080}
{"bond": "C7-H21", "length_angstrom": 1.080}
{"bond": "C8-H22", "length_angstrom": 1.080}
{"bond": "C11-H23", "length_angstrom": 1.086}
{"bond": "C11-H24", "length_angstrom": 1.087}
{"bond": "C11-H25", "length_angstrom": 1.088}
{"bond": "C14-H26", "length_angstrom": 1.078}

{"angle": "C1-S2-C3", "value_degrees": 98.3}
{"angle": "S2-C3-O4", "value_degrees": 114.6}
{"angle": "C3-O4-C5", "value_degrees": 118.3}
{"angle": "O4-C5-C6", "value_degrees": 115.4}
{"angle": "O4-C5-C14", "value_degrees": 124.6}
{"angle": "C6-C5-C14", "value_degrees": 120.0}
{"angle": "C5-C6-C7", "value_degrees": 120.4}
{"angle": "C6-C7-C8", "value_degrees": 120.5}
{"angle": "C7-C8-C9", "value_degrees": 118.1}
{"angle": "C8-C9-S10", "value_degrees": 119.5}
{"angle": "C8-C9-C14", "value_degrees": 122.6}
{"angle": "S10-C9-C14", "value_degrees": 117.9}
{"angle": "C9-S10-C11", "value_degrees": 102.9}
{"angle": "C9-S10-O12", "value_degrees": 108.1}

CN(C)COO:

{"bond": "C1-N2", "length_angstrom": 1.453}
{"bond": "N2-C3", "length_angstrom": 1.455}
{"bond": "N2-C4", "length_angstrom": 1.444}
{"bond": "C4-O5", "length_angstrom": 1.404}
{"bond": "O5-O6", "length_angstrom": 1.449}
{"bond": "C1-H7", "length_angstrom": 1.099}
{"bond": "C1-H8", "length_angstrom": 1.088}
{"bond": "C1-H9", "length_angstrom": 1.088}
{"bond": "C3-H10", "length_angstrom": 1.087}
{"bond": "C3-H11", "length_angstrom": 1.099}
{"bond": "C3-H12", "length_angstrom": 1.088}
{"bond": "C4-H13", "length_angstrom": 1.098}
{"bond": "C4-H14", "length_angstrom": 1.091}
{"bond": "O6-H15", "length_angstrom": 0.972}

{"angle": "C1-N2-C3", "value_degrees": 111.4}
{"angle": "C1-N2-C4", "value_degrees": 111.9}
{"angle": "C3-N2-C4", "value_degrees": 111.3}
{"angle": "N2-C4-O5", "value_degrees": 110.1}
{"angle": "C4-O5-O6", "value_degrees": 106.0}

O[C@@H]([C@H]1CC[C@H](C(F)(F)F)CC1)N1CCCCC1:

{"bond": "O1-C2", "length_angstrom": 1.432}
{"bond": "C2-C3", "length_angstrom": 1.523}
{"bond": "C3-C4", "length_angstrom": 1.525}
{"bond": "C4-C5", "length_angstrom": 1.525}
{"bond": "C5-C6", "length_angstrom": 1.527}
{"bond": "C6-C7", "length_angstrom": 1.508}
{"bond": "C7-F8", "length_angstrom": 1.341}
{"bond": "C7-F9", "length_angstrom": 1.341}
{"bond": "C7-F10", "length_angstrom": 1.341}
{"bond": "C6-C11", "length_angstrom": 1.526}
{"bond": "C11-C12", "length_angstrom": 1.524}
{"bond": "C2-N13", "length_angstrom": 1.442}
{"bond": "N13-C14", "length_angstrom": 1.461}
{"bond": "C14-C15", "length_angstrom": 1.521}
{"bond": "C15-C16", "length_angstrom": 1.523}
{"bond": "C16-C17", "length_angstrom": 1.523}
{"bond": "C17-C18", "length_angstrom": 1.520}
{"bond": "C12-C3", "length_angstrom": 1.528}
{"bond": "C18-N13", "length_angstrom": 1.457}
{"bond": "O1-H19", "length_angstrom": 0.959}
{"bond": "C2-H20", "length_angstrom": 1.097}
{"bond": "C3-H21", "length_angstrom": 1.095}
{"bond": "C4-H22", "length_angstrom": 1.089}
{"bond": "C4-H23", "length_angstrom": 1.095}
{"bond": "C5-H24", "length_angstrom": 1.093}
{"bond": "C5-H25", "length_angstrom": 1.090}
{"bond": "C6-H26", "length_angstrom": 1.094}
{"bond": "C11-H27", "length_angstrom": 1.093}
{"bond": "C11-H28", "length_angstrom": 1.090}
{"bond": "C12-H29", "length_angstrom": 1.096}
{"bond": "C12-H30", "length_angstrom": 1.088}
{"bond": "C14-H31", "length_angstrom": 1.100}
{"bond": "C14-H32", "length_angstrom": 1.089}
{"bond": "C15-H33", "length_angstrom": 1.093}
{"bond": "C15-H34", "length_angstrom": 1.091}
{"bond": "C16-H35", "length_angstrom": 1.094}
{"bond": "C16-H36", "length_angstrom": 1.090}
{"bond": "C17-H37", "length_angstrom": 1.091}
{"bond": "C17-H38", "length_angstrom": 1.092}
{"bond": "C18-H39", "length_angstrom": 1.092}
{"bond": "C18-H40", "length_angstrom": 1.105}

{"angle": "O1-C2-C3", "value_degrees": 105.9}
{"angle": "O1-C2-N13", "value_degrees": 114.0}
{"angle": "C3-C2-N13", "value_degrees": 113.7}
{"angle": "C2-C3-C4", "value_degrees": 111.8}
{"angle": "C2-C3-C12", "value_degrees": 110.1}
{"angle": "C4-C3-C12", "value_degrees": 110.2}
{"angle": "C3-C4-C5", "value_degrees": 111.5}
{"angle": "C4-C5-C6", "value_degrees": 110.9}
{"angle": "C5-C6-C7", "value_degrees": 111.1}
{"angle": "C5-C6-C11", "value_degrees": 110.7}
{"angle": "C7-C6-C11", "value_degrees": 111.2}
{"angle": "C6-C7-F8", "value_degrees": 111.8}
{"angle": "C6-C7-F9", "value_degrees": 112.3}
{"angle": "C6-C7-F10", "value_degrees": 111.9}

CN(C)[C@@H]1CC[C@@H]2N[C@@H]3CCCO[C@H]3[C@@]2(S)N(P(C)C)C1:

{"bond": "C1-N2", "length_angstrom": 1.454}
{"bond": "N2-C3", "length_angstrom": 1.450}
{"bond": "N2-C4", "length_angstrom": 1.469}
{"bond": "C4-C5", "length_angstrom": 1.532}
{"bond": "C5-C6", "length_angstrom": 1.529}
{"bond": "C6-C7", "length_angstrom": 1.510}
{"bond": "C7-N8", "length_angstrom": 1.470}
{"bond": "N8-C9", "length_angstrom": 1.458}
{"bond": "C9-C10", "length_angstrom": 1.510}
{"bond": "C10-C11", "length_angstrom": 1.538}
{"bond": "C11-C12", "length_angstrom": 1.531}
{"bond": "C12-O13", "length_angstrom": 1.429}
{"bond": "O13-C14", "length_angstrom": 1.407}
{"bond": "C14-C15", "length_angstrom": 1.565}
{"bond": "C15-S16", "length_angstrom": 1.852}
{"bond": "C15-N17", "length_angstrom": 1.449}
{"bond": "N17-P18", "length_angstrom": 1.722}
{"bond": "P18-C19", "length_angstrom": 1.836}
{"bond": "P18-C20", "length_angstrom": 1.836}
{"bond": "N17-C21", "length_angstrom": 1.463}
{"bond": "C21-C4", "length_angstrom": 1.561}
{"bond": "C15-C7", "length_angstrom": 1.546}
{"bond": "C14-C9", "length_angstrom": 1.521}
{"bond": "C1-H22", "length_angstrom": 1.087}
{"bond": "C1-H23", "length_angstrom": 1.099}
{"bond": "C1-H24", "length_angstrom": 1.089}
{"bond": "C3-H25", "length_angstrom": 1.090}
{"bond": "C3-H26", "length_angstrom": 1.101}
{"bond": "C3-H27", "length_angstrom": 1.089}
{"bond": "C4-H28", "length_angstrom": 1.094}
{"bond": "C5-H29", "length_angstrom": 1.091}
{"bond": "C5-H30", "length_angstrom": 1.089}
{"bond": "C6-H31", "length_angstrom": 1.094}
{"bond": "C6-H32", "length_angstrom": 1.089}
{"bond": "C7-H33", "length_angstrom": 1.100}
{"bond": "N8-H34", "length_angstrom": 1.013}
{"bond": "C9-H35", "length_angstrom": 1.103}
{"bond": "C10-H36", "length_angstrom": 1.091}
{"bond": "C10-H37", "length_angstrom": 1.092}
{"bond": "C11-H38", "length_angstrom": 1.092}
{"bond": "C11-H39", "length_angstrom": 1.091}
{"bond": "C12-H40", "length_angstrom": 1.096}
{"bond": "C12-H41", "length_angstrom": 1.088}
{"bond": "C14-H42", "length_angstrom": 1.095}
{"bond": "S16-H43", "length_angstrom": 1.341}
{"bond": "C19-H44", "length_angstrom": 1.091}
{"bond": "C19-H45", "length_angstrom": 1.091}
{"bond": "C19-H46", "length_angstrom": 1.089}
{"bond": "C20-H47", "length_angstrom": 1.091}
{"bond": "C20-H48", "length_angstrom": 1.091}
{"bond": "C20-H49", "length_angstrom": 1.087}
{"bond": "C21-H50", "length_angstrom": 1.087}
{"bond": "C21-H51", "length_angstrom": 1.096}

{"angle": "C1-N2-C3", "value_degrees": 110.0}
{"angle": "C1-N2-C4", "value_degrees": 113.2}
{"angle": "C3-N2-C4", "value_degrees": 112.4}
{"angle": "N2-C4-C5", "value_degrees": 114.4}
{"angle": "N2-C4-C21", "value_degrees": 108.4}
{"angle": "C5-C4-C21", "value_degrees": 114.5}
{"angle": "C4-C5-C6", "value_degrees": 112.1}
{"angle": "C5-C6-C7", "value_degrees": 110.3}
{"angle": "C6-C7-N8", "value_degrees": 116.2}
{"angle": "C6-C7-C15", "value_degrees": 116.5}
{"angle": "N8-C7-C15", "value_degrees": 102.4}
{"angle": "C7-N8-C9", "value_degrees": 100.1}
{"angle": "N8-C9-C10", "value_degrees": 122.2}
{"angle": "N8-C9-C14", "value_degrees": 101.3}